# Enthalpies of homolysis (computed, gas phase, 298.15 K, ±2 kJ/mol)

## ON=CCc1ccc(Cl)cc1

bond  radicals formed                              enthalpy of homolysis (kJ/mol)
N-O   hydroxyl radical, [OH] + [N]=CCc1ccc(Cl)cc1  259
C-H   ON=C[CH]c1ccc(Cl)cc1 + hydrogen atom, [H]    330
C-C   [CH]=NO + [CH2]c1ccc(Cl)cc1                  353
O-H   [O]N=CCc1ccc(Cl)cc1 + hydrogen atom, [H]     354
C-C   [CH2]C=NO + Clc1cc[c]cc1                     372
C-Cl  ON=CCc1cc[c]cc1 + chlorine atom, [Cl]        406
C-H   ON=[C]Cc1ccc(Cl)cc1 + hydrogen atom, [H]     440
C-H   ON=CCc1[c]cc(Cl)cc1 + hydrogen atom, [H]     472
C-H   ON=CCc1c[c]c(Cl)cc1 + hydrogen atom, [H]     479

## ON=CCc1ccco1

bond  radicals formed                         enthalpy of homolysis (kJ/mol)
N-O   hydroxyl radical, [OH] + [N]=CCc1ccco1  259
C-H   ON=C[CH]c1ccco1 + hydrogen atom, [H]    318
C-C   [CH]=NO + [CH2]c1ccco1                  340
O-H   [O]N=CCc1ccco1 + hydrogen atom, [H]     354
C-C   [CH2]C=NO + [c]1ccco1                   406
C-H   ON=[C]Cc1ccco1 + hydrogen atom, [H]     442
C-H   ON=CCc1c[c]co1 + hydrogen atom, [H]     502
C-H   ON=CCc1cc[c]o1 + hydrogen atom, [H]     502
C-H   ON=CCc1[c]cco1 + hydrogen atom, [H]     502

## ON=CCc1cccs1

bond  radicals formed                         enthalpy of homolysis (kJ/mol)
N-O   hydroxyl radical, [OH] + [N]=CCc1cccs1  259
C-H   ON=C[CH]c1cccs1 + hydrogen atom, [H]    319
C-C   [CH]=NO + [CH2]c1cccs1                  342
O-H   [O]N=CCc1cccs1 + hydrogen atom, [H]     353
C-C   [CH2]C=NO + [c]1cccs1                   389
C-H   ON=[C]Cc1cccs1 + hydrogen atom, [H]     441
C-H   ON=CCc1c[c]cs1 + hydrogen atom, [H]     483
C-H   ON=CCc1[c]ccs1 + hydrogen atom, [H]     483
C-H   ON=CCc1cc[c]s1 + hydrogen atom, [H]     492

## ON=CCc1ccncc1

bond  radicals formed                          enthalpy of homolysis (kJ/mol)
N-O   hydroxyl radical, [OH] + [N]=CCc1ccncc1  260
C-H   ON=C[CH]c1ccncc1 + hydrogen atom, [H]    332
O-H   [O]N=CCc1ccncc1 + hydrogen atom, [H]     355
C-C   [CH]=NO + [CH2]c1ccncc1                  357
C-C   [CH2]C=NO + [c]1ccncc1                   367
C-H   ON=[C]Cc1ccncc1 + hydrogen atom, [H]     440
C-H   ON=CCc1c[c]ncc1 + hydrogen atom, [H]     449
C-H   ON=CCc1[c]cncc1 + hydrogen atom, [H]     474

## C#CC(=O)CC(=C)C

bond  radicals formed                           enthalpy of homolysis (kJ/mol)
C-C   C#C[C]=O + [CH2]C(=C)C                    293
C-H   C#CC(=O)[CH]C(=C)C + hydrogen atom, [H]   342
C-H   C#CC(=O)CC([CH2])=C + hydrogen atom, [H]  371
C-C   C#CC([CH2])=O + C=[C]C                    384
C-C   C#CC(=O)C[C]=C + methyl radical, [CH3]    420
C-H   [CH]=C(C)CC(=O)C#C + hydrogen atom, [H]   469
C-C   [C]#C + C=C(C)C[C]=O                      478
C-H   [C]#CC(=O)CC(=C)C + hydrogen atom, [H]    552

## C#CC(=O)CC1CC1

bond  radicals formed                         enthalpy of homolysis (kJ/mol)
C-C   C#C[C]=O + [CH2]C1CC1                   338
C-H   C#CC(=O)[CH]C1CC1 + hydrogen atom, [H]  364
C-C   C#CC([CH2])=O + [CH]1CC1                386
C-H   C#CC(=O)C[C]1CC1 + hydrogen atom, [H]   448
C-H   C#CC(=O)CC1[CH]C1 + hydrogen atom, [H]  455
C-C   [C]#C + O=[C]CC1CC1                     480
C-H   [C]#CC(=O)CC1CC1 + hydrogen atom, [H]   552

## C#CC(=O)CF

bond  radicals formed                     enthalpy of homolysis (kJ/mol)
C-C   C#C[C]=O + [CH2]F                   339
C-H   C#CC(=O)[CH]F + hydrogen atom, [H]  378
C-F   C#CC([CH2])=O + fluorine atom, [F]  427
C-C   [C]#C + O=[C]CF                     479
C-H   [C]#CC(=O)CF + hydrogen atom, [H]   555

## C#CC(=O)C[N+](=O)[O-]

bond  radicals formed                                enthalpy of homolysis (kJ/mol)
C-N   C#CC([CH2])=O + O=[N+][O-]                     204
C-C   C#C[C]=O + [CH2][N+](=O)[O-]                   325
C-H   C#CC(=O)[CH][N+](=O)[O-] + hydrogen atom, [H]  402
C-C   [C]#C + O=[C]C[N+](=O)[O-]                     479
C-H   [C]#CC(=O)C[N+](=O)[O-] + hydrogen atom, [H]   559